Proton affinities (computed, isolated molecules, 298.15 K, ±0.6 kcal/mol)

CSCN(C)C(=O)COC(C)=O

ion formed	atom	proton affinity (kcal/mol)
CSCN(C)C(=[OH+])COC(C)=O	O	218.7
C[SH+]CN(C)C(=O)COC(C)=O	S	207.0

O=CC(=O)c1ccc(C(F)(F)F)cc1

ion formed	atom	proton affinity (kcal/mol)
O=CC(=[OH+])c1ccc(C(F)(F)F)cc1	O	191.9
O=C(C=[OH+])c1ccc(C(F)(F)F)cc1	O	181.6

CC(O)(C#N)COc1ccccc1

ion formed	atom	proton affinity (kcal/mol)
CC(O)(C#[NH+])COc1ccccc1	N	192.0
CC(O)(C#N)C[OH+]c1ccccc1	O	189.1
CC([OH2+])(C#N)COc1ccccc1	O	182.7

CSc1cccc(C(=O)NCN)c1

ion formed	atom	proton affinity (kcal/mol)
CSc1cccc(C(=[OH+])NCN)c1	O	224.2
CSc1cccc(C(=O)NC[NH3+])c1	N	223.4
C[SH+]c1cccc(C(=O)NCN)c1	S	200.4